**Computed isomers of C6H9N3O2 (isolated molecules, 298.15 K, ±0.009 eV)**

isomer	enthalpy above the lowest of these (eV)
N#C[C@@H]1CCC[C@@H]([N+](=O)[O-])N1	0.000
N#C[C@@H]1CCC[C@H]([N+](=O)[O-])N1	0.075